**Reaction energies (calculated, isolated molecules, 298.15 K, ±0.6 kcal/mol)**

| reaction | type | ΔH (kcal/mol) | ΔG (kcal/mol) | log10 K |
| --- | --- | --- | --- | --- |
| COCC(N)CSC + methane (C) -> dimethyl ether (COC) + CSCC(C)N | exchange of groups with methane | 5.6 | 3.9 | -2.9 |
| COCC(N)CSC + methane (C) -> COCC(C)N + dimethyl sulfide (CSC) | exchange of groups with methane | 3.4 | 1.6 | -1.1 |
| c1nc2c(s1)CCC2 + chlorine (ClCl) -> ClC1CCc2ncsc21 + hydrogen chloride (Cl) | chlorination of a saturated carbon | -30.3 | -29.8 | 21.8 |
| c1nc2c(s1)CCC2 + chlorine (ClCl) -> ClC1CCc2scnc21 + hydrogen chloride (Cl) | chlorination of a saturated carbon | -30.1 | -29.5 | 21.6 |
| C=CCSC=CSC + bromine (BrBr) -> C=CCSC(Br)C(Br)SC | addition of bromine to the C=C bond | -24.1 | -11.9 | 8.7 |
| C=CCSC=CSC + methane (C) -> propene (C=CC) + CSC=CSC | exchange of groups with methane | 4.1 | 2.0 | -1.5 |
| CCCC=NCF + chlorine (ClCl) -> CCC(Cl)C=NCF + hydrogen chloride (Cl) | chlorination of a saturated carbon | -29.6 | -29.2 | 21.4 |
| CCCC=NCF + methane (C) -> ethane (CC) + CCC=NCF | exchange of groups with methane | 2.5 | 1.8 | -1.3 |
| NC1=CCCS1(=O)=O + chlorine (ClCl) -> NC1=CC(Cl)CS1(=O)=O + hydrogen chloride (Cl) | chlorination of a saturated carbon | -28.3 | -27.8 | 20.4 |
| NC1=CCCS1(=O)=O + water (O) -> NC1(O)CCCS1(=O)=O | addition of water to the C=C bond | -14.3 | -2.5 | 1.9 |
| bromomethane (CBr) + hydrogen chloride (Cl) -> chloromethane (CCl) + hydrogen bromide (Br) | exchange of bromine for chlorine | 2.4 | 2.4 | -1.8 |
| bromomethane (CBr) + ammonia (N) -> methylamine (CN) + hydrogen bromide (Br) | exchange of bromine for amino | 6.0 | 5.9 | -4.3 |
| Clc1ncco1 + nitric acid (O[N+](=O)[O-]) -> O=[N+]([O-])c1cnc(Cl)o1 + water (O) | nitration of the aromatic ring with nitric acid | -21.1 | -20.0 | 14.6 |
| Clc1ncco1 + nitric acid (O[N+](=O)[O-]) -> O=[N+]([O-])c1coc(Cl)n1 + water (O) | nitration of the aromatic ring with nitric acid | -23.2 | -22.0 | 16.1 |
| CC(C)C#CCN + chlorine (ClCl) -> CC(C#CCN)CCl + hydrogen chloride (Cl) | chlorination of a saturated carbon | -28.4 | -28.0 | 20.5 |
| CC(C)C#CCN + hydrogen ([H][H]) -> CC(C)C=CCN | hydrogenation of the C#C bond to C=C | -39.6 | -30.2 | 22.1 |
| C=CCC[N+](C)(C)[O-] + hydrogen chloride (Cl) -> C[N+](C)([O-])CCCCCl | addition of hydrogen chloride to the C=C bond | -16.0 | -4.3 | 3.2 |
| C=CCC[N+](C)(C)[O-] + hydrogen chloride (Cl) -> CC(Cl)CC[N+](C)(C)[O-] | addition of hydrogen chloride to the C=C bond | -18.6 | -7.6 | 5.6 |
| BCC#C + methane (C) -> BC + propyne (C#CC) | exchange of groups with methane | 0.7 | -0.5 | 0.4 |
| CC(=O)C=CCC=O + hydrogen ([H][H]) -> CC(=O)CCCC=O | hydrogenation of the C=C bond | -29.2 | -20.4 | 14.9 |
| CC(=O)C=CCC=O + water (O) -> CC(=O)C=CCC(O)O | hydration of the carbonyl group | -8.7 | 3.6 | -2.7 |
| carbamoylcyclobutane (NC(=O)C1CCC1) + hydrogen ([H][H]) -> CCC(C)C(N)=O | opening of the four-membered ring with hydrogen | -35.6 | -28.4 | 20.8 |
| carbamoylcyclobutane (NC(=O)C1CCC1) + chlorine (ClCl) -> NC(=O)C1CC(Cl)C1 + hydrogen chloride (Cl) | chlorination of a saturated carbon | -31.9 | -31.1 | 22.8 |